Calculated conformers (isolated molecules, atoms numbered as in the SMILES, hydrogens last, ±0.1 kcal/mol)

**C=C(C)[C@H]1CC[C@H](C2CCC2)CC1**

conformer  shape                                                                        relative energy (kcal/mol)
1          C1-C2-C4-C5 117°; C6-C7-C8-C9 66°; C2 on C4 equatorial; C8 on C7 equatorial  0.00
2          C1-C2-C4-C5 118°; C6-C7-C8-C9 52°; C2 on C4 equatorial; C8 on C7 equatorial  1.60
3          C1-C2-C4-C5 111°; C6-C7-C8-C9 168°                                           6.43
4          C1-C2-C4-C5 -9°; C6-C7-C8-C9 174°                                            6.57
5          C1-C2-C4-C5 -24°; C6-C7-C8-C9 168°                                           6.83

**NC(=O)c1cccc2ccc(Br)cc12**

conformer  shape                                  relative energy (kcal/mol)
1          H15-N1-C2-O3 -8°; N1-C2-C4-C5 40°      0.00
2          H15-N1-C2-O3 -162°; N1-C2-C4-C5 -137°  0.93

**C(=N/[C@@H]1CC[C@@H]2CCNC[C@@H]2SC1)/c1cccs1**

conformer  shape                                                                         relative energy (kcal/mol)
1          C1-N2-C3-C4 -148°; N2-C1-C14-C15 178°; C5 on C6 axial; S12 on C11 equatorial  0.00
2          C1-N2-C3-C4 -148°; N2-C1-C14-C15 176°; C5 on C6 axial; S12 on C11 equatorial  1.18
3          C1-N2-C3-C4 -145°; N2-C1-C14-C15 -14°; C5 on C6 axial; S12 on C11 equatorial  1.24
4          C1-N2-C3-C4 -148°; N2-C1-C14-C15 -23°                                         2.09
5          C1-N2-C3-C4 -164°; N2-C1-C14-C15 39°; C5 on C6 axial; S12 on C11 equatorial   2.43

**C(=N/[C@@H]1CC[C@@H]2CCNC[C@H]2SC1)/c1cccs1**

conformer  shape                                                                              relative energy (kcal/mol)
1          C1-N2-C3-C4 -146°; N2-C1-C14-C15 177°; C5 on C6 equatorial; S12 on C11 equatorial  0.00
2          C1-N2-C3-C4 -91°; N2-C1-C14-C15 -176°; C5 on C6 equatorial; S12 on C11 equatorial  0.05
3          C1-N2-C3-C4 -95°; N2-C1-C14-C15 25°; C5 on C6 equatorial; S12 on C11 equatorial    1.01
4          C1-N2-C3-C4 -143°; N2-C1-C14-C15 -21°; C5 on C6 equatorial; S12 on C11 equatorial  1.02
5          C1-N2-C3-C4 -93°; N2-C1-C14-C15 -179°; C5 on C6 equatorial; S12 on C11 equatorial  1.99